Calculated reaction enthalpies from bond strengths (isolated molecules, 298.15 K, bond dissociation enthalpies in kJ/mol, from a machine-learned potential, ±1.9 kJ/mol):

CC([SiH3])CO + C (methane) -> C[SiH3] + CCCO (1-propanol): ΔH -3 kJ/mol
  broken: Si-C in CC([SiH3])CO 345, C-H in C (methane) 438
  formed: Si-C in C[SiH3] 372, C-H in CCCO (1-propanol) 414

FCC1CCC1 (fluoromethylcyclobutane) + BrBr (bromine) -> FCBr + BrC1CCC1 (bromocyclobutane): ΔH -17 kJ/mol
  broken: C-C in FCC1CCC1 (fluoromethylcyclobutane) 389, Br-Br in BrBr (bromine) 192
  formed: C-Br in FCBr 292, C-Br in BrC1CCC1 (bromocyclobutane) 306

CON1CC1OC(C)=O + OO (hydrogen peroxide) -> CON1CC1O + CC(=O)OO (peracetic acid): ΔH -10 kJ/mol
  broken: C-O in CON1CC1OC(C)=O 400, O-O in OO (hydrogen peroxide) 210
  formed: C-O in CON1CC1O 428, O-O in CC(=O)OO (peracetic acid) 192